## Calculated bond dissociation enthalpies (isolated molecules, 298.15 K, ±0.03 eV)

### N#Cc1ccc(C(O)C=CCC(=O)O)cc1

bond,radicals formed,bond dissociation enthalpy (eV)
C-C,[C]#N + O=C(O)CC=CC(O)c1cc[c]cc1,5.838
C-H,N#Cc1[c]cc(C(O)C=CCC(=O)O)cc1 + [H],4.953
C-H,N#Cc1c[c]c(C(O)C=CCC(=O)O)cc1 + [H],4.908
O-H,N#Cc1ccc(C(O)C=CCC([O])=O)cc1 + [H],4.811
C-O,N#Cc1ccc(C(O)C=CC[C]=O)cc1 + [OH],4.773
C-H,N#Cc1ccc(C(O)[C]=CCC(=O)O)cc1 + [H],4.739
C-H,N#Cc1ccc(C(O)C=[C]CC(=O)O)cc1 + [H],4.706
O-H,N#Cc1ccc(C([O])C=CCC(=O)O)cc1 + [H],4.692
C-C,[CH]=CC(O)c1ccc(C#N)cc1 + [CH2]C(=O)O,4.255
C-C,N#Cc1ccc([CH]O)cc1 + [CH]=CCC(=O)O,3.707
C-C,N#Cc1cc[c]cc1 + O=C(O)CC=C[CH]O,3.628
C-H,N#Cc1ccc(C(O)C=C[CH]C(=O)O)cc1 + [H],3.586
C-C,[CH2]C=CC(O)c1ccc(C#N)cc1 + O=[C]O,3.413
C-O,N#Cc1ccc([CH]C=CCC(=O)O)cc1 + [OH],3.330
C-H,N#Cc1ccc([C](O)C=CCC(=O)O)cc1 + [H],3.110

### CS(=O)(=O)C=NC(=O)Cc1ccncc1

bond,radicals formed,bond dissociation enthalpy (eV)
C-H,CS(=O)(=O)C=NC(=O)Cc1[c]cncc1 + [H],4.958
C-H,CS(=O)(=O)C=NC(=O)Cc1c[c]ncc1 + [H],4.663
C-H,[CH2]S(=O)(=O)C=NC(=O)Cc1ccncc1 + [H],4.515
C-H,CS(=O)(=O)[C]=NC(=O)Cc1ccncc1 + [H],4.276
C-C,[CH2]C(=O)N=CS(C)(=O)=O + [c]1ccncc1,4.239
C-H,CS(=O)(=O)C=NC(=O)[CH]c1ccncc1 + [H],3.742
C-N,CS(=O)(=O)C=[N] + O=[C]Cc1ccncc1,3.289
C-S,[CH3] + O=C(Cc1ccncc1)N=C[S](=O)=O,3.112
C-S,C[S](=O)=O + [CH]=NC(=O)Cc1ccncc1,2.877
C-C,CS(=O)(=O)C=N[C]=O + [CH2]c1ccncc1,2.422

### CC(=O)NC(C)(N)O

bond,radicals formed,bond dissociation enthalpy (eV)
O-H,CC(=O)NC(C)(N)[O] + [H],4.805
N-H,CC(=O)[N]C(C)(N)O + [H],4.779
N-H,CC(=O)NC(C)([NH])O + [H],4.521
C-H,[CH2]C(N)(O)NC(C)=O + [H],4.513
C-N,CC([NH])=O + C[C](N)O,4.303
C-O,C[C](N)NC(C)=O + [OH],4.302
C-N,C[C]=O + CC([NH])(N)O,4.302
C-H,[CH2]C(=O)NC(C)(N)O + [H],4.272
C-C,[CH3] + CC(N)(O)N[C]=O,3.890
C-N,C[C](O)NC(C)=O + [NH2],3.792
C-C,CC(=O)N[C](N)O + [CH3],3.717